Calculated enthalpies of isomers of C17H29N3O2 (gas phase, 298.15 K, ±0.3 kcal/mol)

isomer: relative enthalpy (kcal/mol)
- O=C(O[C@@H]1CCCN1)[C@@H]1[C@H]2CCCN[C@@H]2C[C@@H]2CCCN[C@@H]21: 0.0
- O=C(O[C@@H]1CCCN1)[C@@H]1[C@@H]2CCCN[C@@H]2C[C@@H]2CCCN[C@H]21: 2.8
- O=C(O[C@@H]1CCCN1)[C@@H]1[C@@H]2CCCN[C@H]2C[C@@H]2CCCN[C@H]21: 4.8
- O=C(O[C@@H]1CCCN1)[C@@H]1[C@@H]2CCCN[C@@H]2C[C@@H]2CCCN[C@@H]21: 8.5